# Calculated bond dissociation enthalpies (gas phase, 298.15 K, machine-learned potential, ±2 kJ/mol)

## NCc1ccc2nc(CN)[nH]c2c1

{"bond": "C-N", "radicals_formed": "[NH2] (amino radical) + [CH2]c1ccc2nc(CN)[nH]c2c1", "bond_dissociation_enthalpy_kj_per_mol": 304}
{"bond": "C-C", "radicals_formed": "[CH2]N + NCc1nc2cc[c]cc2[nH]1", "bond_dissociation_enthalpy_kj_per_mol": 400}
{"bond": "C-C", "radicals_formed": "NCc1ccc2n[c][nH]c2c1 + [CH2]N", "bond_dissociation_enthalpy_kj_per_mol": 431}
{"bond": "C-N", "radicals_formed": "[CH2]c1nc2ccc(CN)cc2[nH]1 + [NH2] (amino radical)", "bond_dissociation_enthalpy_kj_per_mol": 316}
{"bond": "N-H", "radicals_formed": "[NH]Cc1ccc2nc(CN)[nH]c2c1 + [H] (hydrogen atom)", "bond_dissociation_enthalpy_kj_per_mol": 417}
{"bond": "C-H", "radicals_formed": "N[CH]c1ccc2nc(CN)[nH]c2c1 + [H] (hydrogen atom)", "bond_dissociation_enthalpy_kj_per_mol": 337}
{"bond": "C-H", "radicals_formed": "NCc1[c]cc2nc(CN)[nH]c2c1 + [H] (hydrogen atom)", "bond_dissociation_enthalpy_kj_per_mol": 472}
{"bond": "C-H", "radicals_formed": "NCc1c[c]c2nc(CN)[nH]c2c1 + [H] (hydrogen atom)", "bond_dissociation_enthalpy_kj_per_mol": 478}
{"bond": "C-H", "radicals_formed": "N[CH]c1nc2ccc(CN)cc2[nH]1 + [H] (hydrogen atom)", "bond_dissociation_enthalpy_kj_per_mol": 350}
{"bond": "N-H", "radicals_formed": "[NH]Cc1nc2ccc(CN)cc2[nH]1 + [H] (hydrogen atom)", "bond_dissociation_enthalpy_kj_per_mol": 418}
{"bond": "N-H", "radicals_formed": "NCC1=Nc2ccc(CN)cc2[N]1 + [H] (hydrogen atom)", "bond_dissociation_enthalpy_kj_per_mol": 415}
{"bond": "C-H", "radicals_formed": "NCc1[c]c2[nH]c(CN)nc2cc1 + [H] (hydrogen atom)", "bond_dissociation_enthalpy_kj_per_mol": 474}

## NCc1ccc2nc(N)[nH]c2c1

{"bond": "C-N", "radicals_formed": "[NH2] (amino radical) + [CH2]c1ccc2nc(N)[nH]c2c1", "bond_dissociation_enthalpy_kj_per_mol": 304}
{"bond": "C-C", "radicals_formed": "[CH2]N + Nc1nc2cc[c]cc2[nH]1", "bond_dissociation_enthalpy_kj_per_mol": 400}
{"bond": "C-N", "radicals_formed": "NCc1ccc2n[c][nH]c2c1 + [NH2] (amino radical)", "bond_dissociation_enthalpy_kj_per_mol": 466}
{"bond": "N-H", "radicals_formed": "[NH]Cc1ccc2nc(N)[nH]c2c1 + [H] (hydrogen atom)", "bond_dissociation_enthalpy_kj_per_mol": 420}
{"bond": "C-H", "radicals_formed": "N[CH]c1ccc2nc(N)[nH]c2c1 + [H] (hydrogen atom)", "bond_dissociation_enthalpy_kj_per_mol": 338}
{"bond": "C-H", "radicals_formed": "NCc1[c]cc2nc(N)[nH]c2c1 + [H] (hydrogen atom)", "bond_dissociation_enthalpy_kj_per_mol": 472}
{"bond": "C-H", "radicals_formed": "NCc1c[c]c2nc(N)[nH]c2c1 + [H] (hydrogen atom)", "bond_dissociation_enthalpy_kj_per_mol": 478}
{"bond": "N-H", "radicals_formed": "[NH]c1nc2ccc(CN)cc2[nH]1 + [H] (hydrogen atom)", "bond_dissociation_enthalpy_kj_per_mol": 361}
{"bond": "N-H", "radicals_formed": "NCc1ccc2c(c1)[N]C(N)=N2 + [H] (hydrogen atom)", "bond_dissociation_enthalpy_kj_per_mol": 360}
{"bond": "C-H", "radicals_formed": "NCc1[c]c2[nH]c(N)nc2cc1 + [H] (hydrogen atom)", "bond_dissociation_enthalpy_kj_per_mol": 475}

## NCc1ccc2nc([N+](=O)[O-])[nH]c2c1

{"bond": "C-N", "radicals_formed": "[NH2] (amino radical) + [CH2]c1ccc2nc([N+](=O)[O-])[nH]c2c1", "bond_dissociation_enthalpy_kj_per_mol": 305}
{"bond": "C-C", "radicals_formed": "[CH2]N + O=[N+]([O-])c1nc2cc[c]cc2[nH]1", "bond_dissociation_enthalpy_kj_per_mol": 403}
{"bond": "N-H", "radicals_formed": "[NH]Cc1ccc2nc([N+](=O)[O-])[nH]c2c1 + [H] (hydrogen atom)", "bond_dissociation_enthalpy_kj_per_mol": 418}
{"bond": "C-H", "radicals_formed": "N[CH]c1ccc2nc([N+](=O)[O-])[nH]c2c1 + [H] (hydrogen atom)", "bond_dissociation_enthalpy_kj_per_mol": 330}
{"bond": "C-H", "radicals_formed": "NCc1[c]cc2nc([N+](=O)[O-])[nH]c2c1 + [H] (hydrogen atom)", "bond_dissociation_enthalpy_kj_per_mol": 473}
{"bond": "C-H", "radicals_formed": "NCc1c[c]c2nc([N+](=O)[O-])[nH]c2c1 + [H] (hydrogen atom)", "bond_dissociation_enthalpy_kj_per_mol": 482}
{"bond": "N-H", "radicals_formed": "NCc1ccc2c(c1)[N]C([N+](=O)[O-])=N2 + [H] (hydrogen atom)", "bond_dissociation_enthalpy_kj_per_mol": 426}
{"bond": "C-H", "radicals_formed": "NCc1[c]c2[nH]c([N+](=O)[O-])nc2cc1 + [H] (hydrogen atom)", "bond_dissociation_enthalpy_kj_per_mol": 480}
{"bond": "C-N", "radicals_formed": "NCc1ccc2n[c][nH]c2c1 + O=[N+][O-]", "bond_dissociation_enthalpy_kj_per_mol": 302}

## NCc1nc2ccc(-c3ccccc3)cc2[nH]1

{"bond": "C-N", "radicals_formed": "[NH2] (amino radical) + [CH2]c1nc2ccc(-c3ccccc3)cc2[nH]1", "bond_dissociation_enthalpy_kj_per_mol": 315}
{"bond": "C-C", "radicals_formed": "[CH2]N + [c]1nc2ccc(-c3ccccc3)cc2[nH]1", "bond_dissociation_enthalpy_kj_per_mol": 433}
{"bond": "C-C", "radicals_formed": "NCc1nc2cc[c]cc2[nH]1 + [c]1ccccc1 (phenyl radical)", "bond_dissociation_enthalpy_kj_per_mol": 495}
{"bond": "N-H", "radicals_formed": "[NH]Cc1nc2ccc(-c3ccccc3)cc2[nH]1 + [H] (hydrogen atom)", "bond_dissociation_enthalpy_kj_per_mol": 418}
{"bond": "C-H", "radicals_formed": "N[CH]c1nc2ccc(-c3ccccc3)cc2[nH]1 + [H] (hydrogen atom)", "bond_dissociation_enthalpy_kj_per_mol": 336}
{"bond": "C-H", "radicals_formed": "NCc1nc2[c]cc(-c3ccccc3)cc2[nH]1 + [H] (hydrogen atom)", "bond_dissociation_enthalpy_kj_per_mol": 478}
{"bond": "C-H", "radicals_formed": "NCc1nc2c[c]c(-c3ccccc3)cc2[nH]1 + [H] (hydrogen atom)", "bond_dissociation_enthalpy_kj_per_mol": 472}
{"bond": "C-H", "radicals_formed": "NCc1nc2ccc(-c3[c]cccc3)cc2[nH]1 + [H] (hydrogen atom)", "bond_dissociation_enthalpy_kj_per_mol": 470}
{"bond": "C-H", "radicals_formed": "NCc1nc2ccc(-c3c[c]ccc3)cc2[nH]1 + [H] (hydrogen atom)", "bond_dissociation_enthalpy_kj_per_mol": 470}
{"bond": "C-H", "radicals_formed": "NCc1nc2ccc(-c3cc[c]cc3)cc2[nH]1 + [H] (hydrogen atom)", "bond_dissociation_enthalpy_kj_per_mol": 472}
{"bond": "C-H", "radicals_formed": "NCc1nc2ccc(-c3ccccc3)[c]c2[nH]1 + [H] (hydrogen atom)", "bond_dissociation_enthalpy_kj_per_mol": 474}
{"bond": "N-H", "radicals_formed": "NCC1=Nc2ccc(-c3ccccc3)cc2[N]1 + [H] (hydrogen atom)", "bond_dissociation_enthalpy_kj_per_mol": 419}

## NCc1nc2ccc(C(F)(F)F)cc2[nH]1

{"bond": "C-N", "radicals_formed": "[NH2] (amino radical) + [CH2]c1nc2ccc(C(F)(F)F)cc2[nH]1", "bond_dissociation_enthalpy_kj_per_mol": 320}
{"bond": "C-C", "radicals_formed": "[CH2]N + FC(F)(F)c1ccc2n[c][nH]c2c1", "bond_dissociation_enthalpy_kj_per_mol": 436}
{"bond": "C-C", "radicals_formed": "NCc1nc2cc[c]cc2[nH]1 + F[C](F)F", "bond_dissociation_enthalpy_kj_per_mol": 468}
{"bond": "C-F", "radicals_formed": "NCc1nc2ccc([C](F)F)cc2[nH]1 + [F] (fluorine atom)", "bond_dissociation_enthalpy_kj_per_mol": 502}
{"bond": "N-H", "radicals_formed": "[NH]Cc1nc2ccc(C(F)(F)F)cc2[nH]1 + [H] (hydrogen atom)", "bond_dissociation_enthalpy_kj_per_mol": 419}
{"bond": "C-H", "radicals_formed": "N[CH]c1nc2ccc(C(F)(F)F)cc2[nH]1 + [H] (hydrogen atom)", "bond_dissociation_enthalpy_kj_per_mol": 337}
{"bond": "C-H", "radicals_formed": "NCc1nc2[c]cc(C(F)(F)F)cc2[nH]1 + [H] (hydrogen atom)", "bond_dissociation_enthalpy_kj_per_mol": 481}
{"bond": "C-H", "radicals_formed": "NCc1nc2c[c]c(C(F)(F)F)cc2[nH]1 + [H] (hydrogen atom)", "bond_dissociation_enthalpy_kj_per_mol": 478}
{"bond": "C-H", "radicals_formed": "NCc1nc2ccc(C(F)(F)F)[c]c2[nH]1 + [H] (hydrogen atom)", "bond_dissociation_enthalpy_kj_per_mol": 481}
{"bond": "N-H", "radicals_formed": "NCC1=Nc2ccc(C(F)(F)F)cc2[N]1 + [H] (hydrogen atom)", "bond_dissociation_enthalpy_kj_per_mol": 427}

## NCc1nc2ccc(Cc3ccccc3)cc2[nH]1

{"bond": "C-N", "radicals_formed": "[NH2] (amino radical) + [CH2]c1nc2ccc(Cc3ccccc3)cc2[nH]1", "bond_dissociation_enthalpy_kj_per_mol": 315}
{"bond": "C-C", "radicals_formed": "[CH2]N + [c]1nc2ccc(Cc3ccccc3)cc2[nH]1", "bond_dissociation_enthalpy_kj_per_mol": 431}
{"bond": "C-C", "radicals_formed": "NCc1nc2cc[c]cc2[nH]1 + [CH2]c1ccccc1 (benzyl radical)", "bond_dissociation_enthalpy_kj_per_mol": 380}
{"bond": "C-C", "radicals_formed": "[CH2]c1ccc2nc(CN)[nH]c2c1 + [c]1ccccc1 (phenyl radical)", "bond_dissociation_enthalpy_kj_per_mol": 377}
{"bond": "N-H", "radicals_formed": "[NH]Cc1nc2ccc(Cc3ccccc3)cc2[nH]1 + [H] (hydrogen atom)", "bond_dissociation_enthalpy_kj_per_mol": 418}
{"bond": "C-H", "radicals_formed": "N[CH]c1nc2ccc(Cc3ccccc3)cc2[nH]1 + [H] (hydrogen atom)", "bond_dissociation_enthalpy_kj_per_mol": 350}
{"bond": "C-H", "radicals_formed": "NCc1nc2[c]cc(Cc3ccccc3)cc2[nH]1 + [H] (hydrogen atom)", "bond_dissociation_enthalpy_kj_per_mol": 478}
{"bond": "C-H", "radicals_formed": "NCc1nc2c[c]c(Cc3ccccc3)cc2[nH]1 + [H] (hydrogen atom)", "bond_dissociation_enthalpy_kj_per_mol": 472}
{"bond": "C-H", "radicals_formed": "NCc1nc2ccc([CH]c3ccccc3)cc2[nH]1 + [H] (hydrogen atom)", "bond_dissociation_enthalpy_kj_per_mol": 346}
{"bond": "C-H", "radicals_formed": "NCc1nc2ccc(Cc3[c]cccc3)cc2[nH]1 + [H] (hydrogen atom)", "bond_dissociation_enthalpy_kj_per_mol": 471}
{"bond": "C-H", "radicals_formed": "NCc1nc2ccc(Cc3c[c]ccc3)cc2[nH]1 + [H] (hydrogen atom)", "bond_dissociation_enthalpy_kj_per_mol": 470}
{"bond": "C-H", "radicals_formed": "NCc1nc2ccc(Cc3cc[c]cc3)cc2[nH]1 + [H] (hydrogen atom)", "bond_dissociation_enthalpy_kj_per_mol": 472}
{"bond": "C-H", "radicals_formed": "NCc1nc2ccc(Cc3ccccc3)[c]c2[nH]1 + [H] (hydrogen atom)", "bond_dissociation_enthalpy_kj_per_mol": 474}
{"bond": "N-H", "radicals_formed": "NCC1=Nc2ccc(Cc3ccccc3)cc2[N]1 + [H] (hydrogen atom)", "bond_dissociation_enthalpy_kj_per_mol": 415}

## NCc1nc2ccc(Cl)cc2[nH]1

{"bond": "C-N", "radicals_formed": "[NH2] (amino radical) + [CH2]c1nc2ccc(Cl)cc2[nH]1", "bond_dissociation_enthalpy_kj_per_mol": 317}
{"bond": "C-C", "radicals_formed": "[CH2]N + Clc1ccc2n[c][nH]c2c1", "bond_dissociation_enthalpy_kj_per_mol": 435}
{"bond": "C-Cl", "radicals_formed": "NCc1nc2cc[c]cc2[nH]1 + [Cl] (chlorine atom)", "bond_dissociation_enthalpy_kj_per_mol": 407}
{"bond": "N-H", "radicals_formed": "[NH]Cc1nc2ccc(Cl)cc2[nH]1 + [H] (hydrogen atom)", "bond_dissociation_enthalpy_kj_per_mol": 419}
{"bond": "C-H", "radicals_formed": "N[CH]c1nc2ccc(Cl)cc2[nH]1 + [H] (hydrogen atom)", "bond_dissociation_enthalpy_kj_per_mol": 337}
{"bond": "C-H", "radicals_formed": "NCc1nc2[c]cc(Cl)cc2[nH]1 + [H] (hydrogen atom)", "bond_dissociation_enthalpy_kj_per_mol": 479}
{"bond": "C-H", "radicals_formed": "NCc1nc2c[c]c(Cl)cc2[nH]1 + [H] (hydrogen atom)", "bond_dissociation_enthalpy_kj_per_mol": 480}
{"bond": "C-H", "radicals_formed": "NCc1nc2ccc(Cl)[c]c2[nH]1 + [H] (hydrogen atom)", "bond_dissociation_enthalpy_kj_per_mol": 482}
{"bond": "N-H", "radicals_formed": "NCC1=Nc2ccc(Cl)cc2[N]1 + [H] (hydrogen atom)", "bond_dissociation_enthalpy_kj_per_mol": 419}

## NCc1nc2ccc(S)cc2[nH]1

{"bond": "C-N", "radicals_formed": "[NH2] (amino radical) + [CH2]c1nc2ccc(S)cc2[nH]1", "bond_dissociation_enthalpy_kj_per_mol": 315}
{"bond": "C-C", "radicals_formed": "[CH2]N + Sc1ccc2n[c][nH]c2c1", "bond_dissociation_enthalpy_kj_per_mol": 434}
{"bond": "C-S", "radicals_formed": "NCc1nc2cc[c]cc2[nH]1 + [SH] (sulfanyl radical)", "bond_dissociation_enthalpy_kj_per_mol": 367}
{"bond": "N-H", "radicals_formed": "[NH]Cc1nc2ccc(S)cc2[nH]1 + [H] (hydrogen atom)", "bond_dissociation_enthalpy_kj_per_mol": 418}
{"bond": "C-H", "radicals_formed": "N[CH]c1nc2ccc(S)cc2[nH]1 + [H] (hydrogen atom)", "bond_dissociation_enthalpy_kj_per_mol": 350}
{"bond": "C-H", "radicals_formed": "NCc1nc2[c]cc(S)cc2[nH]1 + [H] (hydrogen atom)", "bond_dissociation_enthalpy_kj_per_mol": 478}
{"bond": "C-H", "radicals_formed": "NCc1nc2c[c]c(S)cc2[nH]1 + [H] (hydrogen atom)", "bond_dissociation_enthalpy_kj_per_mol": 473}
{"bond": "S-H", "radicals_formed": "NCc1nc2ccc([S])cc2[nH]1 + [H] (hydrogen atom)", "bond_dissociation_enthalpy_kj_per_mol": 326}
{"bond": "C-H", "radicals_formed": "NCc1nc2ccc(S)[c]c2[nH]1 + [H] (hydrogen atom)", "bond_dissociation_enthalpy_kj_per_mol": 476}
{"bond": "N-H", "radicals_formed": "NCC1=Nc2ccc(S)cc2[N]1 + [H] (hydrogen atom)", "bond_dissociation_enthalpy_kj_per_mol": 403}